Heats of reaction, computed (gas phase, 298.15 K, from a machine-learned potential, ±3 kJ/mol)

{"reaction": "CC(=O)Oc1nsc([N+](=O)[O-])n1 + O -> CC(=O)Oc1ncsn1 + O[N+](=O)[O-]", "delta_h_kj_per_mol": 85}
{"reaction": "CC + O=COc1ncsn1 -> CC(=O)Oc1ncsn1 + C", "delta_h_kj_per_mol": -47}